Reaction thermochemistry, computed (isolated molecules, 298.15 K, ±0.6 kcal/mol)

reaction: type, heat of reaction (kcal/mol), Gibbs energy of reaction (kcal/mol)
C=CCNCC(N)=O + ClCl (chlorine) = C=CC(Cl)NCC(N)=O + Cl (hydrogen chloride): chlorination of a saturated carbon, -33.3, -32.9
C=CCNCC(N)=O + Br (hydrogen bromide) = NC(=O)CNCCCBr: addition of hydrogen bromide to the C=C bond, -16.8, -5.9
C=CCNCC(N)=O + O (water) = NC(=O)CNCCCO: addition of water to the C=C bond, -10.7, 1.3
C=CCNCC(N)=O + C (methane) = C=CCNC + CC(N)=O (acetamide): exchange of groups with methane, 6.0, 2.4
C=CCNCC(N)=O + C (methane) = C=C (ethylene) + CCNCC(N)=O: exchange of groups with methane, 4.4, 3.3
C=CCNCC(N)=O + Br (hydrogen bromide) = CC(Br)CNCC(N)=O: addition of hydrogen bromide to the C=C bond, -20.1, -9.4
C=CCNCC(N)=O + O (water) = CC(O)CNCC(N)=O: addition of water to the C=C bond, -13.4, -2.2
C=CCNCC(N)=O + ClCl (chlorine) = C=CCNC(Cl)C(N)=O + Cl (hydrogen chloride): chlorination of a saturated carbon, -30.9, -30.9
Sc1cnc(S)cn1 + ClCl (chlorine) = Sc1cnc(S)c(Cl)n1 + Cl (hydrogen chloride): chlorination of the aromatic ring, -30.0, -29.6
Sc1cnc(S)cn1 + O[N+](=O)[O-] (nitric acid) = O=[N+]([O-])c1nc(S)cnc1S + O (water): nitration of the aromatic ring with nitric acid, -23.5, -22.3